## Electron affinities of radicals, calculated (gas phase, 298.15 K, from a machine-learned potential, ±0.6 kcal/mol)

radical: anion; electron affinity (kcal/mol)
Cc1ccc(C(C)C)c2c1C(Br)=C[N]2: Cc1ccc(C(C)C)c2[n-]cc(Br)c12; 61.0